**Computed geometry (isolated molecules, Å, at the energy minimum)**

COc1nc(C#N)c[nH]1, C5H5N3O

14
COc1nc(C#N)c[nH]1
H 1.3832 -2.4832 -1.1076
N -0.5224 0.1771 -0.5078
C -0.8309 -1.1618 -2.5479
N -1.3569 -1.3939 -3.5530
C 0.8576 -1.6100 -0.7708
H -0.4059 2.5034 2.4682
C -0.1693 -0.8954 -1.3167
C -0.5876 1.9470 1.5567
H 1.8562 -1.2046 1.0793
H -0.4409 2.5753 0.6820
O 0.3694 0.8804 1.5641
H -1.5966 1.5429 1.5428
N 1.1501 -0.9641 0.4087
C 0.2941 0.0870 0.5021

Rotational constants (GHz): 4.108, 1.057, 0.845

CC(=O)[C@H](C[C@H]1CO1)C(=O)O, C7H10O4

21
CC(=O)[C@H](C[C@H]1CO1)C(=O)O
C 0.0924 0.1435 1.1333
C 1.5720 0.0793 1.3676
C -1.7525 -0.0886 -0.5719
C -0.2402 0.0803 -0.3517
H 1.4631 -1.2978 3.0771
O 0.5880 2.3441 -0.5412
O 2.1739 -1.1912 1.0764
O 0.1015 1.2074 -2.4091
H 0.3767 2.0531 -2.7859
H -1.8822 -1.9660 -1.5485
C 0.2029 1.3368 -1.0692
C -2.1812 -0.9334 -1.7369
H -0.3832 -0.7016 1.6313
H -3.2584 -0.8803 -1.8576
H 2.1515 0.9253 1.0179
H -1.6731 -0.6085 -2.6433
H 3.0975 -0.4880 2.8577
H -0.3207 1.0575 1.5565
H 0.2724 -0.7595 -0.8255
O -2.5351 0.4296 0.1884
C 2.1346 -0.7419 2.4347

Rotational constants (GHz): 1.536, 0.752, 0.628

CC(=O)[C@H](C[C@@H]1CO1)C(=O)O, C7H10O4

21
CC(=O)[C@H](C[C@@H]1CO1)C(=O)O
H 2.8032 -2.2906 -0.5185
C -0.3651 1.5072 0.1073
O -1.5339 0.7826 -2.4208
H -1.0060 -1.8790 0.3426
H 0.3367 2.8712 1.5732
H -0.9933 1.5207 -2.0617
H -0.4801 1.4354 2.2572
O 1.9710 -0.3628 -0.1898
H -0.0369 -0.8918 1.4435
C 0.8652 -1.2426 -0.4482
C -0.3461 -1.0150 0.4058
C 2.1089 -1.7560 0.1151
H -2.0097 0.3049 0.6107
C 0.1804 1.8016 1.4734
C -1.7448 -0.0883 -1.4430
O -2.3756 -1.0986 -1.6101
H 1.1391 1.2912 1.5651
O -0.1955 2.2920 -0.8089
C -1.1493 0.2133 -0.0599
H 2.1500 -1.9884 1.1720
H 0.6819 -1.4071 -1.5051

Rotational constants (GHz): 1.357, 0.991, 0.730